# Bonds broken and formed (computed, gas phase, 298.15 K, bond dissociation enthalpies in kJ/mol, machine-learned potential, ±3 kJ/mol)

CC(C)c1ccc2cccc(Br)c2c1 + hydrogen chloride, Cl → CC(Cl)c1ccc2cccc(Br)c2c1 + methane, C
Broken: C-C in CC(C)c1ccc2cccc(Br)c2c1 315.8, Cl-H in hydrogen chloride, Cl 431.1
Formed: C-Cl in CC(Cl)c1ccc2cccc(Br)c2c1 298.1, C-H in methane, C 438.0
ΔH = 746.9 - 736.1 = 10.8 kJ/mol